Electron affinities of radicals (calculated, gas phase, 298.15 K, from a machine-learned potential, ±2 kJ/mol)

radical,anion,electron affinity (kJ/mol)
[CH2]S(=O)(=O)c1ncnc2ncsc12,[CH2-]S(=O)(=O)c1ncnc2ncsc12,288.3
[CH2]S(=O)(=O)c1ncon1,[CH2-]S(=O)(=O)c1ncon1,270.5
[CH2]S(=O)(=O)c1nncc(C(F)CO)c1F,[CH2-]S(=O)(=O)c1nncc(C(F)CO)c1F,274.8
CS(=O)(=O)c1nncc(C(F)C[O])c1F,CS(=O)(=O)c1nncc(C(F)C[O-])c1F,301.8
[CH2]S(=O)(=O)c1nnco1,[CH2-]S(=O)(=O)c1nnco1,290.2